Isomers, computed (gas phase, 298.15 K)

C14H23BN2O4 (±0.04 eV)

isomer: enthalpy above the lowest of these (eV)
CCCCCC(C)(C)c1nc(C(=O)OC)ncc1B(O)O: 0.000
CN(C)[C@H]1C[C@H](CCO)N[C@H]1Oc1ccccc1B(O)O: 0.681
COc1ccccc1[C@H](CN(N)[C@H]1CCCCO1)B(O)O: 1.582

C12H20N2Si (±0.03 eV)

C[Si](C)(C)[C@H]1CCNc2ncccc2C1: 0.000
C/N=C(\Cc1ccc(N)cc1)[Si](C)(C)C: 0.662
C[C@H]1Cc2ncc([C@H](C)[Si](C)(C)C)nc21: 1.182

C8H16N2O2 (±0.01 eV)

C[C@H]1C[C@@H](O)CCCN1/C=N/O: 0.000
C[C@H]1C[C@H](O)CCCN1/C=N/O: 0.011
C[C@H]1C[C@@H](O)CCCN1/C=N\O: 0.094
C[C@H]1C[C@H](O)CCCN1/C=N\O: 0.103

C12H14O (±0.01 eV)

C=CC[C@H]1C[C@@H]1Oc1ccccc1: 0.000
C=CC[C@H]1C[C@H]1Oc1ccccc1: 0.028

C11H10BClO3 (±0.03 eV)

C=C/C=C(\B(O)O)C(=O)c1ccc(Cl)cc1: 0.000
C=C/C=C(/C(=O)B(O)O)c1ccc(Cl)cc1: 0.490

C12H12O2 (±0.01 eV)

C=CCOC(=O)/C=C/c1ccccc1: 0.000
C=CCOC(=O)/C=C\c1ccccc1: 0.199